Electron affinities of radicals (calculated, gas phase, 298.15 K, machine-learned potential, ±0.02 eV)

radical: anion, electron affinity (eV)
CSc1csc([O])n1: CSc1csc([O-])n1, 2.616
Fc1cnnc([S])c1: Fc1cnnc([S-])c1, 3.123
NC(CB([O])O)[N+](=O)[O-]: NC(CB([O-])O)[N+](=O)[O-], 3.469